## Calculated conformers (isolated molecules, atoms numbered as in the SMILES, hydrogens last, ±0.004 eV)

### O[C@]1(S)CC[C@H]1C#Cc1ccnnc1S[C@H]1O[C@@H](Br)[C@H]1SCCl

conformer	shape	energy above the lowest (eV)
1	H24-O1-C2-S3 -38°; O1-C2-S3-H25 -66°; N13-C14-S15-C16 7°; C14-S15-C16-O17 173°; C18-C20-S21-C22 -155°	0.000
2	H24-O1-C2-S3 -41°; O1-C2-S3-H25 74°; N13-C14-S15-C16 7°; C14-S15-C16-O17 76°; C18-C20-S21-C22 -162°	0.058
3	H24-O1-C2-S3 -179°; O1-C2-S3-H25 69°; N13-C14-S15-C16 6°; C14-S15-C16-O17 174°; C18-C20-S21-C22 -155°	0.138
4	H24-O1-C2-S3 30°; O1-C2-S3-H25 69°; N13-C14-S15-C16 -16°; C14-S15-C16-O17 173°; C18-C20-S21-C22 -84°	0.180
5	H24-O1-C2-S3 -41°; O1-C2-S3-H25 -65°; N13-C14-S15-C16 -123°; C14-S15-C16-O17 96°; C18-C20-S21-C22 179°	0.207

### O[C@]1(S)CC[C@H]1C#Cc1ccnnc1S[C@@H]1O[C@@H](Br)[C@H]1SCCl

conformer	shape	energy above the lowest (eV)
1	H24-O1-C2-S3 -38°; O1-C2-S3-H25 -66°; N13-C14-S15-C16 1°; C14-S15-C16-O17 59°; C18-C20-S21-C22 -83°	0.000
2	H24-O1-C2-S3 33°; O1-C2-S3-H25 69°; N13-C14-S15-C16 -3°; C14-S15-C16-O17 -92°; C18-C20-S21-C22 -77°	0.010
3	H24-O1-C2-S3 -38°; O1-C2-S3-H25 -65°; N13-C14-S15-C16 5°; C14-S15-C16-O17 -93°; C18-C20-S21-C22 -172°	0.014
4	H24-O1-C2-S3 36°; O1-C2-S3-H25 67°; N13-C14-S15-C16 0°; C14-S15-C16-O17 -91°; C18-C20-S21-C22 -171°	0.032
5	H24-O1-C2-S3 35°; O1-C2-S3-H25 66°; N13-C14-S15-C16 -7°; C14-S15-C16-O17 -176°; C18-C20-S21-C22 -166°	0.078